# Tautomeric equilibria (computed, gas phase, 298.15 K, from a machine-learned potential, ±1.5 kJ/mol)

| tautomer A | tautomer B | ΔH (A to B) (kJ/mol) | ΔG (A to B) (kJ/mol) |
| --- | --- | --- | --- |
| ON=Cc1nccs1 | ON=C=C1NC=CS1 | 184.1 | 177.2 |
| ON=Cc1nccs1 | O=NC=C1NC=CS1 | 95.6 | 94.8 |
| ON=Cc1nccs1 | O=NCc1nccs1 | 79.0 | 74.4 |
| C=CCC=NOC(C)=O | C=CCC=NOC(=C)O | 93.0 | 94.0 |
| Cc1cc(N)cc(S)c1 | CC1=CC(=N)CC(=S)C1 | 107.6 | 112.2 |
| Cc1cc(N)cc(S)c1 | C=C1CC(=S)C=C(N)C1 | 98.3 | 104.1 |
| Cc1cc(N)cc(S)c1 | CC1=CC(S)=CC(=N)C1 | 98.2 | 100.6 |
| Cc1cc(N)cc(S)c1 | CC1=CC(=S)CC(N)=C1 | 80.4 | 83.1 |
| C1Cc2nsnc2N1 | C1CC2=NSNC2=N1 | 80.6 | 77.7 |
| CCC1NC(=O)NC1=O | CCC1NC(=O)N=C1O | 66.7 | 67.9 |
| CCC1NC(=O)NC1=O | CCc1[nH]c(O)nc1O | 114.7 | 112.6 |
| CCC1NC(=O)NC1=O | CCc1[nH]c(=O)[nH]c1O | 98.0 | 92.4 |
| CCC1NC(=O)NC1=O | CCC1N=C(O)NC1=O | 65.3 | 66.4 |
| CC(=O)C1CCCS1 | C=C(O)C1CCCS1 | 46.4 | 50.0 |
| CC(=O)C1CCCS1 | CC(O)=C1CCCS1 | 37.6 | 37.3 |
| O=[N+]([O-])CCO | [O-][N+](O)=CCO | 51.5 | 51.4 |
| OCn1nnc(O)n1 | O=c1nnn(CO)[nH]1 | 62.6 | 63.0 |
| CCCNC(=O)CBr | CCCN=C(O)CBr | 65.4 | 66.2 |
| CCCNC(=O)CBr | CCCNC(O)=CBr | 102.8 | 104.3 |
| NCC(O)CC(=O)O | NCC(O)C=C(O)O | 88.7 | 90.4 |
| C=C(C)COC(C)=O | C=C(C)COC(=C)O | 107.6 | 110.6 |
| O=C(CCl)OCCl | OC(=CCl)OCCl | 86.2 | 87.4 |